Calculated geometry and vibrations (gas phase, Å, at the energy minimum)

c1c[nH]c(N[C@H]2CCCC[C@H](NCc3ncncn3)N2)c1, C14H21N7:

42
C14H21N7
N 1.351 1.898 -1.570
H 0.371 0.056 2.524
H -2.284 0.749 -3.244
C -0.889 2.166 -2.425
C 0.187 -0.516 1.610
H -0.375 2.076 -3.386
H 1.990 -4.394 2.971
N -0.177 0.034 -1.380
H 3.446 1.822 2.408
H -3.236 -0.654 -0.087
C 2.259 1.448 -0.600
H -0.927 3.231 -2.186
H -2.758 -0.927 -1.751
N -0.970 0.017 0.925
H 3.375 -0.255 -1.398
H 4.589 -0.212 1.039
C -2.579 -0.292 -0.881
C -2.303 1.600 -2.562
C 1.088 -3.855 2.709
C 3.819 0.452 0.690
C 3.256 1.473 1.409
H 1.655 1.614 -2.492
C -1.141 -0.519 -0.433
C 0.089 -1.968 2.016
C -2.951 1.144 -1.253
H -2.927 2.361 -3.033
C 3.180 0.424 -0.585
C -0.038 1.495 -1.358
H -2.703 1.827 -0.437
N 2.312 2.074 0.613
H -0.328 1.867 -0.372
N -1.121 -2.529 2.075
H -4.035 1.182 -1.367
H 0.732 -0.364 -1.173
H -1.798 -0.207 1.462
N 1.230 -2.592 2.328
H -2.091 -4.291 2.525
H 1.086 -0.392 1.005
H 1.769 2.885 0.845
N -0.062 -4.526 2.796
C -1.127 -3.802 2.467
H -0.962 -1.601 -0.444

Frequencies (harmonic, cm-1): 22, 26, 45, 50, 65, 81, 100, 120, 142, 165, 233, 240, 267, 282, 310, 347, 353, 388, 397, 415, 454, 476, 483, 499, 542, 564, 628, 636, 658, 685, 702, 706, 717, 747, 763, 772, 792, 797, 811, 843, 867, 869, 876, 895, 922, 946, 971, 976, 989, 1006, 1009, 1044, 1045, 1051, 1057, 1088, 1097, 1112, 1138, 1140, 1147, 1152, 1181, 1182, 1194, 1208, 1239, 1258, 1267, 1278, 1289, 1301, 1307, 1313, 1347, 1361, 1373, 1374, 1378, 1390, 1396, 1404, 1417, 1424, 1438, 1442, 1456, 1475, 1479, 1482, 1499, 1505, 1506, 1518, 1532, 1541, 1588, 1612, 1622, 2984, 3022, 3028, 3034, 3040, 3041, 3042, 3069, 3073, 3081, 3090, 3094, 3187, 3190, 3241, 3258, 3278, 3505, 3532, 3544, 3684
Zero-point energy: 226.3 kcal/mol
Entropy at 298.15 K (vibrations below 60 cm^-1 counted as 60): 581.4 J/(mol K)
Rotational constants (GHz): 0.399, 0.251, 0.168

c1c[nH]c(N[C@H]2N[C@H]3OCOC[C@@H]3CS2)c1, C10H15N3O2S:

31
C10H15N3O2S
C -1.054 -0.814 2.769
H 2.031 0.548 -1.236
H -0.676 -0.340 -3.607
H 0.558 -0.841 0.825
H -1.766 2.194 2.043
N 0.602 1.088 2.353
C 0.061 -0.269 -1.560
N 1.348 -0.279 0.520
H 2.756 -2.356 -3.035
C -2.477 -0.832 2.759
O 1.030 -1.409 -3.426
S 0.171 2.153 -0.130
H -3.113 -1.677 2.953
C 1.439 -0.319 -0.915
H 0.781 0.650 -3.377
C -0.662 0.478 2.487
H -0.423 -1.214 -1.300
H 2.843 -0.558 -3.000
C -0.789 0.885 -1.006
N -1.791 1.228 2.314
O 2.096 -1.494 -1.340
C -2.901 0.440 2.461
H -0.392 -1.638 2.977
H 2.127 1.573 1.058
C 2.249 -1.446 -2.737
C 0.264 -0.268 -3.065
H 1.266 0.669 2.991
H -1.293 1.426 -1.808
H -1.557 0.503 -0.335
C 1.161 1.074 1.012
H -3.890 0.846 2.354

Frequencies (harmonic, cm-1): 36, 46, 83, 95, 137, 163, 235, 245, 270, 303, 350, 390, 394, 415, 446, 488, 521, 535, 576, 607, 614, 635, 664, 687, 714, 721, 737, 797, 830, 850, 874, 883, 897, 938, 962, 982, 1031, 1046, 1049, 1073, 1089, 1095, 1109, 1121, 1130, 1141, 1170, 1213, 1222, 1242, 1255, 1267, 1273, 1283, 1301, 1325, 1330, 1341, 1351, 1390, 1402, 1424, 1432, 1440, 1448, 1482, 1494, 1507, 1515, 1522, 1527, 1614, 2960, 2982, 2992, 3041, 3052, 3076, 3102, 3108, 3160, 3240, 3257, 3277, 3465, 3541, 3665
Zero-point energy: 162.5 kcal/mol
Entropy at 298.15 K (vibrations below 60 cm^-1 counted as 60): 484.5 J/(mol K)
Rotational constants (GHz): 0.933, 0.308, 0.302

c1c[nH]c(NC[C@H]2CCC[C@H]3CCCCCC[C@H]32)n1, C16H27N3:

46
C16H27N3
C -2.975 4.042 -0.483
C 3.422 -1.532 0.328
H 1.639 0.267 -2.460
H -4.487 4.050 1.159
H -2.680 5.063 -0.649
H 0.624 1.509 1.955
C -1.018 -1.010 1.753
H -2.122 0.688 -1.982
C -3.877 3.569 0.419
H -1.980 -1.222 2.225
H -0.727 -0.747 -2.054
H 2.118 0.590 0.263
H 1.899 0.556 2.681
H 0.137 1.043 -0.683
N -2.417 3.006 -1.211
H -2.364 -1.335 -0.747
H 1.008 -1.069 -3.384
H -0.629 -1.967 1.397
C -2.999 1.922 -0.759
N -3.885 2.195 0.236
H 1.960 -1.785 1.863
C -2.447 -0.377 -0.236
C 1.361 -0.790 -2.389
H -3.290 -0.477 0.452
C -0.057 -0.380 2.770
N -2.802 0.634 -1.237
H -0.622 0.239 3.468
C 2.627 -1.620 -2.128
C 0.116 0.036 -0.253
C 1.354 -0.065 0.687
H 0.062 -1.970 -1.118
C 0.158 -0.930 -1.443
H -4.501 1.537 0.672
C 0.998 0.489 2.067
C 3.622 -1.056 -1.110
H 3.771 -2.565 0.408
H 4.059 -0.939 0.989
C -1.195 -0.058 0.574
H 1.396 -2.213 0.280
H -1.370 0.937 1.002
H 3.586 0.035 -1.156
C 1.980 -1.469 0.819
H 2.347 -2.642 -1.855
H 0.420 -1.158 3.366
H 4.635 -1.330 -1.412
H 3.145 -1.702 -3.086

Frequencies (harmonic, cm-1): 20, 30, 46, 56, 118, 139, 156, 176, 188, 216, 244, 264, 301, 311, 319, 345, 372, 384, 420, 458, 462, 469, 481, 508, 550, 583, 631, 665, 690, 704, 712, 750, 757, 767, 780, 786, 842, 862, 868, 888, 903, 910, 926, 942, 955, 970, 986, 1002, 1014, 1022, 1047, 1072, 1078, 1089, 1099, 1104, 1123, 1125, 1134, 1136, 1146, 1158, 1164, 1178, 1192, 1229, 1236, 1248, 1253, 1277, 1282, 1292, 1307, 1316, 1321, 1327, 1347, 1353, 1362, 1366, 1368, 1378, 1381, 1385, 1388, 1390, 1397, 1400, 1406, 1415, 1420, 1435, 1485, 1488, 1490, 1493, 1494, 1505, 1506, 1508, 1516, 1524, 1544, 1554, 1624, 2996, 3010, 3013, 3015, 3016, 3027, 3028, 3028, 3031, 3039, 3043, 3049, 3051, 3054, 3059, 3063, 3064, 3070, 3071, 3075, 3091, 3099, 3102, 3263, 3290, 3572, 3684
Zero-point energy: 264.1 kcal/mol
Entropy at 298.15 K (vibrations below 60 cm^-1 counted as 60): 551.4 J/(mol K)
Rotational constants (GHz): 0.674, 0.219, 0.196

c1c[nH]c(NC[C@H]2CCC[C@@H]3CCCCCC[C@@H]32)n1, C16H27N3:

46
C16H27N3
H -1.191 -1.251 1.195
H 2.757 -0.492 1.481
C 1.534 2.927 0.429
H -0.716 4.539 1.954
C 2.379 1.003 -0.823
H -0.265 5.395 -0.621
H -0.511 0.252 -1.787
C 0.297 -0.131 0.190
H 1.820 1.475 -1.631
C 2.028 -2.426 0.939
H -0.107 -3.219 -0.688
C 1.706 -0.307 -0.398
H -0.257 1.672 -0.810
H 0.203 -3.211 1.797
H 0.391 0.470 1.102
C -2.199 -2.790 -0.502
H 1.969 -3.052 0.044
H 3.603 -1.197 0.110
C 2.616 -1.074 0.563
H 2.754 1.569 1.136
H -4.032 0.079 -1.067
C -0.617 0.644 -0.769
H 2.682 -2.943 1.642
H 3.368 0.765 -1.220
N 1.197 3.811 -0.548
C -3.042 -0.375 -0.994
C -2.109 0.704 -0.412
H 1.669 3.919 -1.426
C 0.643 -2.243 1.543
H -0.612 -1.779 -1.520
C -0.011 4.171 1.230
H 1.618 -0.908 -1.314
C -0.743 -2.337 -0.592
H -2.477 1.664 -0.780
C 0.192 4.616 -0.041
H -2.229 0.744 0.675
H -4.202 -2.080 -0.399
C -3.207 -1.677 -0.201
H -2.296 -3.561 0.267
H 0.740 -1.684 2.479
N 2.543 1.995 0.246
C -0.301 -1.484 0.609
N 0.825 3.107 1.517
H -2.471 -3.266 -1.448
H -2.742 -0.598 -2.023
H -3.198 -1.436 0.864

Frequencies (harmonic, cm-1): 34, 41, 64, 76, 121, 126, 136, 169, 202, 206, 245, 277, 293, 305, 338, 360, 369, 390, 417, 436, 456, 465, 492, 495, 545, 572, 631, 656, 664, 706, 730, 740, 757, 767, 789, 834, 852, 863, 877, 886, 894, 906, 926, 932, 941, 974, 978, 999, 1017, 1026, 1049, 1058, 1074, 1088, 1092, 1106, 1114, 1127, 1136, 1137, 1142, 1158, 1178, 1182, 1195, 1232, 1237, 1246, 1265, 1280, 1282, 1293, 1307, 1314, 1319, 1334, 1342, 1352, 1363, 1373, 1377, 1380, 1384, 1387, 1391, 1395, 1397, 1401, 1404, 1416, 1428, 1438, 1483, 1485, 1489, 1490, 1492, 1493, 1503, 1504, 1510, 1518, 1537, 1550, 1624, 2980, 3000, 3003, 3011, 3013, 3014, 3016, 3020, 3025, 3028, 3039, 3041, 3051, 3056, 3058, 3061, 3062, 3064, 3072, 3077, 3082, 3089, 3098, 3261, 3288, 3578, 3679
Zero-point energy: 263.9 kcal/mol
Entropy at 298.15 K (vibrations below 60 cm^-1 counted as 60): 550.0 J/(mol K)
Rotational constants (GHz): 0.540, 0.288, 0.214

c1c[nH]c(NCc2ccncc2)c1, C10H11N3:

24
C10H11N3
C 0.565 -1.470 0.729
C -2.543 1.429 -0.002
H -4.499 0.722 0.653
C -2.666 -0.304 1.434
H 2.063 -0.371 -3.559
C 2.064 -0.152 -2.499
H 2.121 0.739 1.184
H 0.751 -1.778 -1.999
C -3.427 0.641 0.686
H -0.417 1.414 -0.020
C 2.789 1.186 -0.811
N -0.159 -0.626 1.682
H -3.041 -1.079 2.080
C 1.330 -0.946 -1.622
C 2.094 0.454 0.142
H -2.704 2.241 -0.687
C 1.339 -0.644 -0.266
H 3.378 2.044 -0.515
N 2.785 0.903 -2.119
H -0.103 -2.149 0.188
H 1.268 -2.077 1.302
C -1.340 -0.043 1.184
H -0.374 -1.146 2.519
N -1.274 1.010 0.314

Frequencies (harmonic, cm-1): 15, 42, 55, 142, 164, 240, 332, 379, 385, 453, 492, 503, 583, 627, 640, 677, 679, 712, 750, 770, 785, 814, 862, 866, 894, 896, 966, 984, 1007, 1008, 1026, 1045, 1069, 1089, 1107, 1117, 1142, 1232, 1245, 1247, 1262, 1276, 1307, 1350, 1382, 1435, 1442, 1448, 1488, 1513, 1530, 1538, 1612, 1629, 1648, 3003, 3073, 3172, 3174, 3192, 3201, 3244, 3258, 3280, 3581, 3667
Zero-point energy: 124.0 kcal/mol
Entropy at 298.15 K (vibrations below 60 cm^-1 counted as 60): 432.2 J/(mol K)
Rotational constants (GHz): 1.711, 0.499, 0.454